# Enthalpies of isomers of C9H13NOS, computed (isolated molecules, 298.15 K, machine-learned potential, ±2 kJ/mol)

isomer: ΔH relative to the lowest isomer listed (kJ/mol)
- CS[C@@](N)(O)Cc1ccccc1: 0
- CS/C=C/C=C/C=C\NC(C)=O: 97